## Geometry and vibrations, calculated (isolated molecules, Å, at the energy minimum)

### O=C(OC/C=N/O)c1nnc(O[C@H]2CCC[C@@H]3CN[C@H](O)[C@H]3C2)o1, C14H20N4O6

44
O=C(OC/C=N/O)c1nnc(O[C@H]2CCC[C@@H]3CN[C@H](O)[C@H]3C2)o1
H 5.073 2.066 2.553
H -7.057 -1.516 -0.997
N -7.562 -3.169 0.735
O -5.076 -1.411 -0.624
C 3.519 0.566 0.162
O -1.755 -0.552 0.321
H -6.591 -0.265 0.193
H 0.951 2.280 -2.576
C -2.805 -1.000 -0.421
N 4.742 1.904 1.614
H 6.194 0.303 0.679
C 4.435 0.510 1.381
O -4.359 -0.333 1.226
H 1.734 3.455 -0.570
C -0.724 -0.815 -0.499
H 1.781 1.493 1.033
C 1.573 -0.735 -0.955
H -8.385 -4.615 1.562
H 3.531 -1.450 -0.538
C -6.432 -1.289 -0.141
H 2.529 -1.211 0.871
H 0.203 1.672 -1.124
O 0.455 -0.501 -0.035
H -6.197 -2.164 1.915
H 1.407 -1.725 -1.377
H 3.912 0.025 2.215
C -6.706 -2.254 0.960
H 0.857 -0.049 -2.841
C 2.168 2.487 -0.835
H 2.548 0.305 -2.536
H 4.165 0.799 -0.692
C 1.554 0.298 -2.080
C 2.817 -0.763 -0.083
C 1.151 1.714 -1.665
N -2.454 -1.477 -1.565
H 3.033 3.067 2.166
O -7.732 -3.976 1.858
C -4.155 -0.868 0.168
O 5.605 -0.247 1.205
C 3.560 2.711 1.278
H 3.864 3.586 0.702
N -1.066 -1.354 -1.629
H 3.050 2.703 -1.447
C 2.645 1.793 0.434

Vibrational wavenumbers, cm⁻¹: 13, 18, 18, 32, 48, 61, 71, 85, 101, 110, 142, 159, 177, 192, 222, 233, 271, 278, 298, 300, 337, 351, 354, 364, 411, 424, 432, 445, 479, 489, 518, 539, 552, 584, 592, 630, 652, 676, 750, 753, 783, 792, 818, 820, 852, 866, 881, 914, 935, 951, 951, 957, 987, 990, 999, 1018, 1029, 1050, 1054, 1062, 1080, 1091, 1095, 1109, 1131, 1148, 1159, 1170, 1186, 1196, 1209, 1225, 1230, 1261, 1268, 1276, 1298, 1305, 1312, 1330, 1334, 1346, 1354, 1368, 1382, 1385, 1395, 1397, 1403, 1406, 1420, 1424, 1433, 1450, 1459, 1466, 1481, 1488, 1489, 1492, 1500, 1536, 1582, 1633, 1700, 1795, 2988, 3008, 3012, 3026, 3036, 3040, 3042, 3045, 3060, 3067, 3079, 3084, 3087, 3094, 3104, 3154, 3173, 3564, 3796, 3840
Zero-point energy: 941.2 kJ/mol
Entropy at 298.15 K (vibrations below 60 cm^-1 counted as 60): 660.0 J/(mol K)
Rotational constants (GHz): 0.635, 0.075, 0.073

### O=C(OC/C=N\c1cnccn1)N1CCOC1, C10H12N4O3

29
O=C(OC/C=N\c1cnccn1)N1CCOC1
N -0.556 -1.426 -0.687
C 0.194 1.705 1.282
C -1.385 -1.263 -1.871
C 1.615 2.091 -0.933
H -1.504 1.933 -0.033
C -0.424 1.921 0.039
C -0.347 -0.854 2.763
C -0.995 -1.116 0.543
C -0.316 -0.952 -2.909
H -0.559 -1.295 -3.909
H -1.396 0.626 3.973
O 0.046 -1.095 1.423
H 1.396 -0.631 -0.772
H 1.327 -2.412 -0.626
O -2.141 -0.882 0.858
H -1.153 -1.532 3.041
C 2.217 1.898 0.298
H 3.295 1.900 0.395
N 1.515 1.693 1.418
H -2.098 -0.454 -1.727
C -0.805 0.550 3.063
N 0.280 2.093 -1.070
H 0.529 -1.077 3.370
H -0.091 0.117 -2.918
O 0.816 -1.693 -2.456
H -1.922 -2.183 -2.101
C 0.855 -1.535 -1.064
N -0.594 1.628 2.435
H 2.203 2.246 -1.827

Vibrational wavenumbers, cm⁻¹: 20, 49, 64, 74, 85, 102, 135, 163, 205, 216, 240, 278, 289, 339, 404, 421, 492, 532, 543, 597, 634, 654, 720, 770, 776, 806, 824, 840, 865, 878, 904, 912, 949, 971, 982, 984, 1025, 1045, 1074, 1078, 1116, 1147, 1157, 1175, 1180, 1206, 1215, 1226, 1265, 1269, 1287, 1315, 1316, 1355, 1388, 1399, 1410, 1422, 1435, 1452, 1484, 1502, 1520, 1528, 1552, 1569, 1617, 1757, 1784, 3036, 3045, 3063, 3065, 3109, 3119, 3120, 3126, 3151, 3180, 3185, 3200
Zero-point energy: 600.4 kJ/mol
Entropy at 298.15 K (vibrations below 60 cm^-1 counted as 60): 513.4 J/(mol K)
Rotational constants (GHz): 0.686, 0.497, 0.361

### O=C(OCC[C@H]1C[C@H](/C=N/O)S[C@@H]1S)c1cccc2ccccc12, C18H19NO3S2

43
O=C(OCC[C@H]1C[C@H](/C=N/O)S[C@@H]1S)c1cccc2ccccc12
C 0.799 3.956 -0.900
H 0.075 3.643 1.692
O -2.446 -0.182 -0.784
H 3.023 2.456 -0.355
H 2.613 3.351 1.106
C 2.326 2.498 0.484
H -3.031 2.107 -0.937
O 0.617 -0.522 2.130
C 1.049 -0.640 1.010
H 2.742 4.080 -2.257
H -0.278 1.906 1.601
C 0.915 2.692 -0.052
H -1.988 -1.000 -0.562
C -1.462 3.141 0.279
N -1.677 0.785 -0.134
H 0.662 1.846 -0.693
S 1.469 3.817 -2.581
C -1.661 -4.601 -0.436
C -0.700 -3.014 1.655
H -0.343 -2.403 2.466
H 1.874 1.276 2.224
H 0.656 -1.975 -3.395
C -0.312 -2.691 0.326
C -2.144 1.952 -0.327
H -1.805 -4.307 2.924
C 0.553 -1.600 -0.019
S -0.981 4.319 -1.047
C -2.017 -4.884 0.854
C -0.445 -3.233 -2.072
H -2.170 3.666 0.920
H 1.285 4.800 -0.409
C -1.525 -4.082 1.904
H -2.670 -5.717 1.071
H 3.512 1.067 1.589
C 2.472 1.239 1.318
C 0.887 -1.374 -1.338
C 0.387 -2.188 -2.371
H 1.528 -0.542 -1.581
H -0.843 -3.864 -2.855
H -2.025 -5.206 -1.257
O 2.052 0.120 0.524
C -0.806 -3.510 -0.731
C -0.166 2.818 1.017

Vibrational wavenumbers, cm⁻¹: 13, 19, 36, 42, 57, 87, 90, 96, 110, 155, 172, 180, 190, 206, 214, 225, 250, 272, 294, 333, 344, 354, 385, 400, 406, 424, 441, 443, 463, 472, 515, 521, 529, 548, 582, 628, 662, 690, 698, 734, 740, 766, 782, 796, 798, 804, 827, 833, 870, 889, 905, 920, 934, 948, 952, 960, 984, 984, 1001, 1005, 1011, 1019, 1044, 1066, 1084, 1099, 1105, 1126, 1154, 1164, 1166, 1186, 1191, 1203, 1210, 1217, 1230, 1238, 1269, 1286, 1292, 1301, 1307, 1327, 1347, 1354, 1375, 1384, 1400, 1409, 1413, 1429, 1444, 1474, 1483, 1487, 1496, 1524, 1552, 1622, 1636, 1669, 1697, 1771, 2686, 3022, 3036, 3060, 3069, 3074, 3079, 3082, 3115, 3124, 3144, 3177, 3180, 3190, 3204, 3205, 3228, 3256, 3780
Zero-point energy: 890.9 kJ/mol
Entropy at 298.15 K (vibrations below 60 cm^-1 counted as 60): 649.2 J/(mol K)
Rotational constants (GHz): 0.392, 0.128, 0.124

### O=C(OCC[C@H]1C[C@H](/C=N\O)S[C@H]1S)c1cccc2ccccc12, C18H19NO3S2

43
O=C(OCC[C@H]1C[C@H](/C=N\O)S[C@H]1S)c1cccc2ccccc12
H -1.423 -3.294 -0.120
C -0.986 2.371 -0.369
C 3.036 -4.296 -0.555
H -0.441 2.286 2.484
H 3.895 -0.699 0.589
C -0.393 -2.976 -0.038
C 1.188 -1.209 0.492
H -0.471 2.960 -2.395
H 5.678 -2.286 0.066
C 0.634 -3.823 -0.354
H 5.142 -4.594 -0.681
C 3.649 -1.700 0.278
O 0.329 0.717 1.520
H -2.299 1.549 1.172
C 4.646 -2.593 -0.023
H 0.435 -4.833 -0.689
H -0.124 3.965 0.799
C 0.124 2.946 0.500
S -2.827 2.495 -2.306
S -1.275 4.971 -1.527
H -2.477 5.065 -0.949
C -3.126 0.155 -0.882
H 1.047 2.995 -0.079
N -3.624 -0.709 -0.086
C 1.401 0.213 0.879
H 1.311 2.400 2.219
C 0.359 2.133 1.764
O 2.382 0.876 0.637
C -3.278 1.645 -0.754
H -4.692 -0.835 1.435
C -0.109 -1.668 0.396
H -0.925 -1.009 0.647
H -4.315 1.875 -0.522
H 2.785 -5.300 -0.873
C -2.337 2.217 0.313
O -4.347 -0.085 0.945
H -0.675 1.374 -0.699
H -2.550 -0.265 -1.697
C 1.982 -3.401 -0.248
C 4.344 -3.904 -0.447
C 2.283 -2.075 0.173
H -2.703 3.190 0.649
C -1.253 3.156 -1.663

Vibrational wavenumbers, cm⁻¹: 14, 24, 31, 42, 50, 53, 90, 91, 116, 154, 171, 177, 189, 197, 213, 224, 250, 283, 291, 318, 335, 356, 378, 404, 416, 435, 455, 474, 490, 513, 524, 536, 575, 600, 607, 632, 632, 666, 676, 744, 758, 769, 790, 796, 804, 807, 817, 831, 863, 888, 890, 904, 912, 930, 944, 953, 955, 982, 997, 1004, 1008, 1028, 1041, 1046, 1078, 1096, 1100, 1126, 1143, 1158, 1162, 1175, 1184, 1193, 1216, 1223, 1237, 1245, 1272, 1285, 1301, 1305, 1308, 1319, 1330, 1341, 1375, 1382, 1391, 1403, 1407, 1418, 1430, 1474, 1490, 1495, 1496, 1504, 1552, 1623, 1635, 1670, 1691, 1765, 2706, 3013, 3044, 3056, 3082, 3092, 3102, 3105, 3116, 3140, 3175, 3177, 3181, 3189, 3201, 3204, 3227, 3248, 3842
Zero-point energy: 891.5 kJ/mol
Entropy at 298.15 K (vibrations below 60 cm^-1 counted as 60): 652.8 J/(mol K)
Rotational constants (GHz): 0.341, 0.119, 0.101

### O=C(OCCCO)c1c(CO)cncc1CO[C@H]1S[C@H]1Cl, C13H16ClNO5S

37
O=C(OCCCO)c1c(CO)cncc1CO[C@H]1S[C@H]1Cl
C 2.203 -2.058 2.139
C 1.848 2.360 0.770
O -0.285 -1.100 0.714
H 0.178 4.468 0.763
H 3.157 -3.358 3.228
H 0.914 -2.447 -0.298
H 0.268 -2.802 2.677
H -1.567 -0.716 -4.811
C -2.560 0.097 -0.476
H 1.947 -1.011 2.286
H -3.553 0.442 -0.776
H 2.118 1.532 1.431
C 0.954 -2.868 1.831
N -1.643 3.668 0.253
H 2.446 1.462 -0.812
C 0.381 -0.115 0.114
H -3.097 0.188 -3.044
H -0.616 -3.058 0.361
C -1.715 1.283 -0.092
C 0.364 2.349 0.498
C -0.346 3.551 0.521
H 2.106 3.288 1.277
H 1.225 -3.921 1.713
O 1.459 -0.243 -0.417
H -2.664 -0.595 0.354
O -1.977 -0.672 -1.529
S -0.810 1.108 -3.327
H 2.905 -2.107 1.302
O 2.608 2.329 -0.419
H -3.346 2.657 -0.301
C -2.085 -0.087 -2.760
C -2.295 2.545 -0.059
C -1.178 -0.584 -3.813
C -0.348 1.188 0.195
C 0.251 -2.435 0.564
Cl -0.058 -1.867 -3.408
O 2.814 -2.472 3.350

Vibrational wavenumbers, cm⁻¹: 21, 26, 30, 38, 46, 66, 94, 102, 106, 125, 134, 151, 175, 191, 235, 246, 258, 262, 274, 298, 325, 364, 373, 402, 408, 432, 482, 515, 535, 566, 574, 592, 628, 637, 678, 709, 734, 737, 752, 784, 828, 834, 896, 917, 927, 947, 965, 982, 1000, 1017, 1043, 1046, 1070, 1073, 1086, 1097, 1119, 1124, 1152, 1189, 1201, 1212, 1235, 1269, 1286, 1287, 1288, 1300, 1324, 1328, 1332, 1363, 1384, 1386, 1400, 1416, 1424, 1439, 1448, 1453, 1483, 1499, 1500, 1510, 1514, 1517, 1612, 1629, 1765, 3023, 3030, 3031, 3034, 3084, 3091, 3102, 3112, 3116, 3138, 3148, 3156, 3168, 3189, 3756, 3845
Zero-point energy: 755.1 kJ/mol
Entropy at 298.15 K (vibrations below 60 cm^-1 counted as 60): 637.6 J/(mol K)
Rotational constants (GHz): 0.298, 0.229, 0.170